Effects of one substituent, calculated (isolated molecules, 298.15 K, ±2 kJ/mol):

**Bond dissociation enthalpy**

substituent: molecule, product, bond dissociation enthalpy (kJ/mol)
nitro: [N-]=[N+]=Nc1cccc(C[N+](=O)[O-])c1, [N-]=[N+]=Nc1c[c]ccc1 + [CH2][N+](=O)[O-], 427.0
cyano: N#CCc1cccc(N=[N+]=[N-])c1, [CH2]C#N + [N-]=[N+]=Nc1c[c]ccc1, 398.0
tert-butyl: CC(C)(C)Cc1cccc(N=[N+]=[N-])c1, [CH2]C(C)(C)C + [N-]=[N+]=Nc1c[c]ccc1, 435.2
isopropyl: CC(C)Cc1cccc(N=[N+]=[N-])c1, [CH2]C(C)C + [N-]=[N+]=Nc1c[c]ccc1, 434.2
formyl: [N-]=[N+]=Nc1cccc(CC=O)c1, [N-]=[N+]=Nc1c[c]ccc1 + [CH2]C=O, 399.2
H: Cc1cccc(N=[N+]=[N-])c1, [CH3] + [N-]=[N+]=Nc1c[c]ccc1, 433.0
carboxy: [N-]=[N+]=Nc1cccc(CC(=O)O)c1, [N-]=[N+]=Nc1c[c]ccc1 + [CH2]C(=O)O, 410.1
mercapto: [N-]=[N+]=Nc1cccc(CS)c1, [N-]=[N+]=Nc1c[c]ccc1 + [CH2]S, 403.9

**Proton affinity**

substituent: molecule, product, proton affinity (kJ/mol)
cyclopropyl: O=Cc1ccnc(C2CC2)n1, O=Cc1ccnc(C2CC2)[nH+]1, 901.7
hydroxy: O=Cc1ccnc(O)n1, O=Cc1ccnc(O)[nH+]1, 882.8
formyl: O=Cc1ccnc(C=O)n1, O=Cc1ccnc(C=O)[nH+]1, 869.5
carboxy: O=Cc1ccnc(C(=O)O)n1, O=Cc1ccnc(C(=O)O)[nH+]1, 869.0
methyl: Cc1nccc(C=O)n1, Cc1nccc(C=O)[nH+]1, 895.3
benzyl: O=Cc1ccnc(Cc2ccccc2)n1, O=Cc1ccnc(Cc2ccccc2)[nH+]1, 919.9
chloro: O=Cc1ccnc(Cl)n1, O=Cc1ccnc(Cl)[nH+]1, 855.0
isopropyl: CC(C)c1nccc(C=O)n1, CC(C)c1nccc(C=O)[nH+]1, 906.0
trifluoromethyl: O=Cc1ccnc(C(F)(F)F)n1, O=Cc1ccnc(C(F)(F)F)[nH+]1, 836.8
methylsulfonyl: CS(=O)(=O)c1nccc(C=O)n1, CS(=O)(=O)c1nccc(C=O)[nH+]1, 859.4
acetoxy: CC(=O)Oc1nccc(C=O)n1, CC(=O)Oc1nccc(C=O)[nH+]1, 894.8
phenyl: O=Cc1ccnc(-c2ccccc2)n1, O=Cc1ccnc(-c2ccccc2)[nH+]1, 908.7